Bond dissociation enthalpies of CC(=O)OC=COCS (calculated, gas phase, 298.15 K, ±0.5 kcal/mol):

| bond | radicals formed | bond dissociation enthalpy (kcal/mol) |
| --- | --- | --- |
| C-C | methyl radical ([CH3]) + O=[C]OC=COCS | 95.7 |
| C-O | acetyl radical (C[C]=O) + [O]C=COCS | 67.1 |
| C-O | CC([O])=O + [CH]=COCS | 97.2 |
| C-O | [CH]=COC(C)=O + [O]CS | 98.3 |
| C-O | CC(=O)OC=C[O] + [CH2]S | 52.4 |
| C-S | [CH2]OC=COC(C)=O + sulfanyl radical ([SH]) | 72.4 |
| C-H | [CH2]C(=O)OC=COCS + hydrogen atom ([H]) | 98.2 |
| C-H | CC(=O)O[C]=COCS + hydrogen atom ([H]) | 112.1 |
| C-H | CC(=O)OC=[C]OCS + hydrogen atom ([H]) | 110.1 |
| C-H | CC(=O)OC=CO[CH]S + hydrogen atom ([H]) | 94.5 |
| S-H | CC(=O)OC=COC[S] + hydrogen atom ([H]) | 87.4 |